# Computed conformers (isolated molecules, atoms numbered as in the SMILES, hydrogens last, machine-learned potential, ±0.004 eV)

## NC(=O)S[C@H]1CCS[C@H](C#C[C@H]2CCCCC[C@@H](CO)C2)CCN1

conformer: shape | relative energy (eV)
- 1: H25-N1-C2-O3 167°; N1-C2-S4-C5 179°; C2-S4-C5-C6 75°; C17-C18-C19-O20 61°; C18-C19-O20-H47 177° | 0.000
- 2: H25-N1-C2-O3 -171°; N1-C2-S4-C5 -179°; C2-S4-C5-C6 168°; C17-C18-C19-O20 -170°; C18-C19-O20-H47 -73°; hydrogen bond N24-H···O3 2.25 Å | 0.171
- 3: H25-N1-C2-O3 -169°; N1-C2-S4-C5 -177°; C2-S4-C5-C6 169°; C17-C18-C19-O20 60°; C18-C19-O20-H47 175°; hydrogen bond N24-H···O3 2.20 Å | 0.207
- 4: H25-N1-C2-O3 10°; N1-C2-S4-C5 -180°; C2-S4-C5-C6 81°; C17-C18-C19-O20 -65°; C18-C19-O20-H47 71° | 0.226
- 5: H25-N1-C2-O3 168°; N1-C2-S4-C5 180°; C2-S4-C5-C6 78°; C17-C18-C19-O20 -173°; C18-C19-O20-H47 60° | 0.280

## NNc1ccccc1C(=O)/C=N/[C@H]1C[C@@H](F)C[C@@H]1OC(F)(F)F

- 1: H24-N1-N2-C3 -110°; N1-N2-C3-C4 -10°; C7-C8-C9-O10 170°; C8-C9-C11-N12 -45°; C11-N12-C13-C14 122°; hydrogen bond N2-H···O10 1.86 Å | 0.000
- 2: H24-N1-N2-C3 -129°; N1-N2-C3-C4 7°; C7-C8-C9-O10 -170°; C8-C9-C11-N12 37°; C11-N12-C13-C14 132°; hydrogen bond N2-H···O10 1.85 Å | 0.034
- 3: H24-N1-N2-C3 -131°; N1-N2-C3-C4 9°; C7-C8-C9-O10 -177°; C8-C9-C11-N12 -108°; C11-N12-C13-C14 135°; hydrogen bond N2-H···O10 1.87 Å | 0.075

## NNc1ccccc1C(=O)/C=N\[C@H]1C[C@@H](F)C[C@H]1OC(F)(F)F

- 1: H24-N1-N2-C3 115°; N1-N2-C3-C4 7°; C7-C8-C9-O10 173°; C8-C9-C11-N12 129°; C11-N12-C13-C14 112°; hydrogen bond N2-H···O10 1.87 Å | 0.000
- 2: H24-N1-N2-C3 67°; N1-N2-C3-C4 -6°; C7-C8-C9-O10 174°; C8-C9-C11-N12 114°; C11-N12-C13-C14 125°; hydrogen bond N2-H···O10 1.90 Å | 0.003
- 3: H24-N1-N2-C3 -131°; N1-N2-C3-C4 9°; C7-C8-C9-O10 -175°; C8-C9-C11-N12 78°; C11-N12-C13-C14 127°; hydrogen bond N2-H···O10 1.87 Å | 0.024
- 4: H24-N1-N2-C3 113°; N1-N2-C3-C4 8°; C7-C8-C9-O10 178°; C8-C9-C11-N12 105°; C11-N12-C13-C14 104°; hydrogen bond N2-H···O10 1.87 Å | 0.053
- 5: H24-N1-N2-C3 69°; N1-N2-C3-C4 -8°; C7-C8-C9-O10 174°; C8-C9-C11-N12 -75°; C11-N12-C13-C14 125°; hydrogen bond N2-H···O10 1.89 Å | 0.074

## O=C(O)c1nnn(C(=O)O)c1C(=O)OB(O)O

- 1: O1-C2-O3-H18 0°; O1-C2-C4-N5 177°; N6-N7-C8-O9 -177°; N7-C8-O10-H19 -1°; N7-C11-C12-O13 88°; hydrogen bond O10-H···N6 2.03 Å; hydrogen bond O16-H···O13 1.95 Å | 0.000
- 2: O1-C2-O3-H18 1°; O1-C2-C4-N5 5°; N6-N7-C8-O9 179°; N7-C8-O10-H19 0°; N7-C11-C12-O13 -94°; hydrogen bond O10-H···N6 2.03 Å; hydrogen bond O17-H···O13 1.96 Å | 0.036
- 3: O1-C2-O3-H18 179°; O1-C2-C4-N5 -174°; N6-N7-C8-O9 150°; N7-C8-O10-H19 178°; N7-C11-C12-O13 -42°; hydrogen bond O3-H···N5 2.14 Å | 0.185
- 4: O1-C2-O3-H18 -178°; O1-C2-C4-N5 168°; N6-N7-C8-O9 -175°; N7-C8-O10-H19 -1°; N7-C11-C12-O13 85°; hydrogen bond O3-H···N5 2.21 Å; hydrogen bond O10-H···N6 2.03 Å; hydrogen bond O17-H···O1 1.87 Å | 0.195
- 5: O1-C2-O3-H18 -179°; O1-C2-C4-N5 178°; N6-N7-C8-O9 171°; N7-C8-O10-H19 2°; N7-C11-C12-O13 -66°; hydrogen bond O3-H···N5 2.18 Å; hydrogen bond O10-H···N6 2.02 Å | 0.314

## CC(=O)CCCCc1ccc(C)cc1

- 1: C1-C2-C4-C5 -171°; C2-C4-C5-C6 72°; C4-C5-C6-C7 -179°; C5-C6-C7-C8 -63°; C6-C7-C8-C9 -75° | 0.000
- 2: C1-C2-C4-C5 -166°; C2-C4-C5-C6 71°; C4-C5-C6-C7 -178°; C5-C6-C7-C8 180°; C6-C7-C8-C9 98° | 0.004
- 3: C1-C2-C4-C5 -164°; C2-C4-C5-C6 87°; C4-C5-C6-C7 -63°; C5-C6-C7-C8 78°; C6-C7-C8-C9 42° | 0.007
- 4: C1-C2-C4-C5 -179°; C2-C4-C5-C6 -177°; C4-C5-C6-C7 180°; C5-C6-C7-C8 65°; C6-C7-C8-C9 -100° | 0.014
- 5: C1-C2-C4-C5 180°; C2-C4-C5-C6 180°; C4-C5-C6-C7 180°; C5-C6-C7-C8 -180°; C6-C7-C8-C9 -89° | 0.015

## C#CCc1cccc(CCCO)c1

- 1: C2-C3-C4-C5 141°; C7-C8-C9-C10 -74°; C8-C9-C10-C11 -52°; C9-C10-C11-O12 -58°; C10-C11-O12-H26 101° | 0.000
- 2: C2-C3-C4-C5 -29°; C7-C8-C9-C10 96°; C8-C9-C10-C11 -62°; C9-C10-C11-O12 -59°; C10-C11-O12-H26 180° | 0.004
- 3: C2-C3-C4-C5 -89°; C7-C8-C9-C10 -77°; C8-C9-C10-C11 -60°; C9-C10-C11-O12 -60°; C10-C11-O12-H26 -179° | 0.023
- 4: C2-C3-C4-C5 91°; C7-C8-C9-C10 -96°; C8-C9-C10-C11 62°; C9-C10-C11-O12 58°; C10-C11-O12-H26 66° | 0.029
- 5: C2-C3-C4-C5 -95°; C7-C8-C9-C10 -95°; C8-C9-C10-C11 62°; C9-C10-C11-O12 58°; C10-C11-O12-H26 66° | 0.033